## Reaction enthalpies from bond strengths (computed, isolated molecules, 298.15 K, bond dissociation enthalpies in kJ/mol, from a machine-learned potential, ±1.9 kJ/mol)

C=CCNCC=O + hydrogen bromide (Br) -> C=CBr + CNCC=O
Broken: C-C in C=CCNCC=O 388.3, Br-H in hydrogen bromide (Br) 364.7
Formed: C-Br in C=CBr 333.9, C-H in CNCC=O 385.9
ΔH = 753.0 - 719.8 = 33.2 kJ/mol